## Bond lengths and angles, computed (gas phase, atoms numbered as in the SMILES, hydrogens last)

### O/N=C/C=C\c1ccco1

| bond | length (Å) |
| --- | --- |
| O1-N2 | 1.397 |
| N2=C3 | 1.284 |
| C3-C4 | 1.447 |
| C4=C5 | 1.349 |
| C5-C6 | 1.440 |
| C6:C7 | 1.366 |
| C7:C8 | 1.427 |
| C8:C9 | 1.355 |
| C9:O10 | 1.359 |
| O10:C6 | 1.365 |

| angle | value (degrees) |
| --- | --- |
| O1-N2-C3 | 110.2 |
| N2-C3-C4 | 117.4 |
| C3-C4-C5 | 127.0 |
| C4-C5-C6 | 129.6 |
| C5-C6-C7 | 129.9 |
| C5-C6-O10 | 120.5 |
| C7-C6-O10 | 109.6 |
| C6-C7-C8 | 106.7 |
| C7-C8-C9 | 105.9 |
| C8-C9-O10 | 110.8 |
| C9-O10-C6 | 107.0 |

### O/N=C\C=C/c1ccco1

| bond | length (Å) |
| --- | --- |
| O1-N2 | 1.401 |
| N2=C3 | 1.286 |
| C3-C4 | 1.450 |
| C4=C5 | 1.350 |
| C5-C6 | 1.439 |
| C6:C7 | 1.366 |
| C7:C8 | 1.426 |
| C8:C9 | 1.356 |
| C9:O10 | 1.358 |
| O10:C6 | 1.365 |

| angle | value (degrees) |
| --- | --- |
| O1-N2-C3 | 111.9 |
| N2-C3-C4 | 125.8 |
| C3-C4-C5 | 126.0 |
| C4-C5-C6 | 130.2 |
| C5-C6-C7 | 129.6 |
| C5-C6-O10 | 120.9 |
| C7-C6-O10 | 109.5 |
| C6-C7-C8 | 106.7 |
| C7-C8-C9 | 105.9 |
| C8-C9-O10 | 110.8 |
| C9-O10-C6 | 107.0 |

### O/N=C\C=C\c1ccco1

| bond | length (Å) |
| --- | --- |
| O1-N2 | 1.401 |
| N2=C3 | 1.284 |
| C3-C4 | 1.446 |
| C4=C5 | 1.347 |
| C5-C6 | 1.436 |
| C6:C7 | 1.365 |
| C7:C8 | 1.427 |
| C8:C9 | 1.356 |
| C9:O10 | 1.358 |
| O10:C6 | 1.363 |

| angle | value (degrees) |
| --- | --- |
| O1-N2-C3 | 111.4 |
| N2-C3-C4 | 127.4 |
| C3-C4-C5 | 120.6 |
| C4-C5-C6 | 125.0 |
| C5-C6-C7 | 131.7 |
| C5-C6-O10 | 118.5 |
| C7-C6-O10 | 109.8 |
| C6-C7-C8 | 106.5 |
| C7-C8-C9 | 105.9 |
| C8-C9-O10 | 110.9 |
| C9-O10-C6 | 106.9 |